Calculated geometry (gas phase, Å, at the energy minimum)

34
C12H22
H -0.241 1.101 -3.303
H 0.898 -1.403 -1.755
H -2.643 -2.052 -1.160
C 1.449 -0.466 -1.799
C -0.596 0.857 -2.301
H -1.169 -0.068 -2.367
C -0.914 -1.769 0.013
H -0.218 -1.545 2.737
H 2.348 -0.563 -1.191
H -0.040 -2.258 0.430
H 0.477 1.424 2.747
H 1.550 -0.785 0.946
H 1.766 2.125 -2.502
H -0.865 -0.335 3.826
H -1.947 0.034 -0.285
C 1.434 1.992 -1.471
H 0.852 2.872 -1.189
C 0.592 0.719 -1.349
H -2.463 -0.813 1.970
H -1.266 1.657 -1.980
C -1.756 -2.495 -0.723
H 2.075 0.881 0.951
C -1.130 -0.321 0.345
H 1.766 -0.314 -2.832
H -1.584 -3.546 -0.908
H -1.922 0.861 1.955
C -0.495 -0.490 2.811
C 1.209 0.239 1.112
H 2.322 1.957 -0.842
C -1.595 -0.172 1.806
C 0.731 0.377 2.555
H -0.254 1.596 0.388
H 1.535 0.113 3.244
C 0.097 0.591 0.118

Structure: C=C[C@H]1CCCC[C@H]1C(C)(C)C

23
C6H10F2N2O3
O 0.142 -0.659 3.432
H 0.955 1.526 -2.601
C -0.706 -0.365 4.551
H -0.732 0.706 4.729
H 1.694 -0.087 1.422
N -1.036 1.089 -2.198
H -0.264 -0.884 5.393
C 0.927 -0.042 -1.194
C 0.329 0.651 -2.417
F -0.375 -1.307 -3.505
H -1.294 1.786 -2.883
C -0.254 -0.119 2.279
C 0.703 -0.468 1.170
H 0.796 -1.552 1.103
H -0.615 0.657 -0.061
C 0.496 -0.265 -3.615
H 1.500 -0.663 -3.720
H -1.672 0.310 -2.314
N 0.222 0.093 -0.061
O 1.982 -0.653 -1.271
O -1.241 0.559 2.146
H -1.714 -0.723 4.363
F 0.158 0.410 -4.746

Structure: COC(=O)CNC(=O)[C@H](N)C(F)F

34
C13H17NO3
O 1.769 2.233 -2.277
H -1.278 -3.517 1.888
H -1.408 -3.468 -0.611
H 0.072 -0.619 -1.842
C -0.904 -1.044 -2.088
H 1.344 0.042 3.467
H 3.142 0.545 -1.006
H -1.743 -0.618 1.896
C 0.830 0.735 1.490
H -0.024 -2.570 -0.026
C -0.004 1.674 0.900
C 1.408 1.794 -1.042
C -1.116 -2.580 -0.042
C 0.916 3.178 -2.893
H -1.478 -0.318 -2.657
C 0.045 -1.337 2.519
O -2.511 -0.673 -0.374
H 1.359 3.396 -3.859
C 0.272 2.211 -0.359
H -0.087 2.771 -3.035
H -0.731 -1.945 -2.677
C 2.261 0.851 -0.460
C 1.971 0.329 0.787
H -0.897 2.001 1.419
C 0.481 0.088 2.808
C -1.609 -1.366 -0.800
C -1.659 -2.637 1.377
H -0.316 0.645 3.301
H 2.624 -0.414 1.224
O 0.821 -2.277 2.561
N -1.253 -1.465 2.131
H -0.405 2.935 -0.785
H 0.854 4.095 -2.305
H -2.746 -2.673 1.370

Structure: COc1ccc(CC(=O)NCCC(C)=O)cc1